Calculated enthalpies of isomers of C13H14FNO2 (isolated molecules, 298.15 K, from a machine-learned potential, ±3 kJ/mol)

{"isomer": "C=C[C@@H](C[C@H](C=C)[N+](=O)[O-])c1ccc(F)cc1", "enthalpy_above_the_lowest_of_these_kj_per_mol": 413}
{"isomer": "CC(C)Cc1cc2cc(F)cc(/C=N/O)c2o1", "enthalpy_above_the_lowest_of_these_kj_per_mol": 200}
{"isomer": "C#Cc1ccc(F)c(NC(C)=O)c1CCCO", "enthalpy_above_the_lowest_of_these_kj_per_mol": 172}
{"isomer": "O=Cc1cncc(O[C@@H]2C[C@@]3(F)CCC[C@@H]23)c1", "enthalpy_above_the_lowest_of_these_kj_per_mol": 165}
{"isomer": "C=C[C@@H](N/C=C\\OC(C)=O)c1ccc(F)cc1", "enthalpy_above_the_lowest_of_these_kj_per_mol": 159}
{"isomer": "C=C[C@@H](O/C=C\\NC(C)=O)c1ccc(F)cc1", "enthalpy_above_the_lowest_of_these_kj_per_mol": 157}
{"isomer": "C=CO[C@@H](/C=C/c1ccc(F)cc1)NC(C)=O", "enthalpy_above_the_lowest_of_these_kj_per_mol": 138}
{"isomer": "C=C[C@@H](N/C=C\\C(=O)OC)c1ccc(F)cc1", "enthalpy_above_the_lowest_of_these_kj_per_mol": 130}
{"isomer": "C=C[C@@H](N/C=C/c1ccc(F)cc1)OC(C)=O", "enthalpy_above_the_lowest_of_these_kj_per_mol": 123}
{"isomer": "C=C[C@@H](CC(=O)O)N/C=C\\c1ccc(F)cc1", "enthalpy_above_the_lowest_of_these_kj_per_mol": 109}
{"isomer": "C[C@@H](CCC#N)OC(=O)Cc1ccc(F)cc1", "enthalpy_above_the_lowest_of_these_kj_per_mol": 26}
{"isomer": "CC(=O)N[C@@H]1CC[C@@H](c2ccc(F)cc2)C1=O", "enthalpy_above_the_lowest_of_these_kj_per_mol": 0}